Computed conformers (isolated molecules, atoms numbered as in the SMILES, hydrogens last, machine-learned potential, ±0.1 kcal/mol):

CSC(=O)/C=C/[C@@H](O)c1ccc([N+](=O)[O-])cc1

| conformer | shape | relative energy (kcal/mol) |
| --- | --- | --- |
| 1 | C1-S2-C3-O4 0°; S2-C3-C5-C6 178°; C5-C6-C7-O8 -3°; C6-C7-O8-H24 179°; C6-C7-C9-C10 -71° | 0.00 |
| 2 | C1-S2-C3-O4 0°; S2-C3-C5-C6 176°; C5-C6-C7-O8 -4°; C6-C7-O8-H24 179°; C6-C7-C9-C10 99° | 0.04 |
| 3 | C1-S2-C3-O4 -1°; S2-C3-C5-C6 -179°; C5-C6-C7-O8 123°; C6-C7-O8-H24 -54°; C6-C7-C9-C10 69° | 0.34 |
| 4 | C1-S2-C3-O4 -3°; S2-C3-C5-C6 -10°; C5-C6-C7-O8 121°; C6-C7-O8-H24 -56°; C6-C7-C9-C10 -108° | 0.90 |

CSC(=O)/C=C\[C@@H](O)c1ccc([N+](=O)[O-])cc1

| conformer | shape | relative energy (kcal/mol) |
| --- | --- | --- |
| 1 | C1-S2-C3-O4 0°; S2-C3-C5-C6 163°; C5-C6-C7-O8 73°; C6-C7-O8-H24 -72°; C6-C7-C9-C10 62°; hydrogen bond O8-H···O4 1.99 Å | 0.00 |
| 2 | C1-S2-C3-O4 0°; S2-C3-C5-C6 166°; C5-C6-C7-O8 70°; C6-C7-O8-H24 -71°; C6-C7-C9-C10 -119°; hydrogen bond O8-H···O4 1.95 Å | 0.01 |
| 3 | C1-S2-C3-O4 0°; S2-C3-C5-C6 -170°; C5-C6-C7-O8 145°; C6-C7-O8-H24 -178°; C6-C7-C9-C10 -78° | 0.74 |
| 4 | C1-S2-C3-O4 1°; S2-C3-C5-C6 -166°; C5-C6-C7-O8 137°; C6-C7-O8-H24 -67°; C6-C7-C9-C10 82° | 0.88 |
| 5 | C1-S2-C3-O4 -1°; S2-C3-C5-C6 -160°; C5-C6-C7-O8 -63°; C6-C7-O8-H24 64°; C6-C7-C9-C10 -150°; hydrogen bond O8-H···O4 1.88 Å | 1.07 |

CC[C@@H]1C[C@@H](F)CO1

| conformer | shape | relative energy (kcal/mol) |
| --- | --- | --- |
| 1 | C1-C2-C3-C4 178° | 0.00 |
| 2 | C1-C2-C3-C4 57° | 0.76 |

19
CC[C@@H]1C[C@@H](F)CO1 conformer 1, 0.00 kcal/mol
C 1.35 2.00 1.11
C 1.15 0.49 1.07
C -0.10 0.09 0.33
C -0.34 -1.41 0.22
C -1.29 -1.48 -0.96
F -2.60 -1.29 -0.50
C -0.89 -0.28 -1.81
O 0.00 0.51 -1.03
H 2.26 2.27 1.65
H 0.51 2.49 1.60
H 1.42 2.40 0.10
H 2.01 0.01 0.58
H 1.09 0.10 2.09
H -0.97 0.57 0.79
H -0.77 -1.87 1.10
H 0.60 -1.91 -0.04
H -1.28 -2.42 -1.50
H -1.78 0.29 -2.08
H -0.37 -0.57 -2.72

19
CC[C@@H]1C[C@@H](F)CO1 conformer 2, 0.76 kcal/mol
C -0.86 -1.40 -1.66
C -0.55 0.09 -1.69
C -0.07 0.66 -0.37
C 1.17 0.03 0.25
C 1.03 0.46 1.69
F 1.54 1.75 1.83
C -0.47 0.48 1.91
O -1.08 0.46 0.62
H 0.04 -2.00 -1.51
H -1.30 -1.71 -2.61
H -1.56 -1.63 -0.87
H 0.21 0.31 -2.45
H -1.44 0.64 -1.98
H 0.11 1.73 -0.49
H 2.11 0.36 -0.18
H 1.11 -1.06 0.19
H 1.57 -0.16 2.41
H -0.82 -0.39 2.46
H -0.75 1.39 2.45